# Calculated bonds broken and formed (gas phase, 298.15 K, bond dissociation enthalpies in kcal/mol, ±0.5 kcal/mol)

COC(=O)CNCC(F)(F)F + water (O) -> OCC(F)(F)F + COC(=O)CN: ΔH 7.5 kcal/mol
  broken: C-N in COC(=O)CNCC(F)(F)F 84.6, O-H in water (O) 118.6
  formed: C-O in OCC(F)(F)F 95.1, N-H in COC(=O)CN 100.6